Conformers (computed, gas phase, atoms numbered as in the SMILES, hydrogens last, ±0.4 kJ/mol)

CO[C@H]1C[C@H](NCC(=O)[Si](C)(C)C)O[C@H]1/C=C\c1cocn1

| conformer | shape | ΔE (kJ/mol) |
| --- | --- | --- |
| 1 | C1-O2-C3-C4 73°; C4-C5-N6-C7 -64°; C5-N6-C7-C8 -56°; N6-C7-C8-O9 132°; C7-C8-Si10-C11 -104° | 0.0 |
| 2 | C1-O2-C3-C4 -55°; C4-C5-N6-C7 -173°; C5-N6-C7-C8 136°; N6-C7-C8-O9 -5°; C7-C8-Si10-C11 -78°; hydrogen bond N6-H···O9 2.12 Å | 0.7 |
| 3 | C1-O2-C3-C4 74°; C4-C5-N6-C7 -179°; C5-N6-C7-C8 -146°; N6-C7-C8-O9 9°; C7-C8-Si10-C11 -91° | 11.4 |
| 4 | C1-O2-C3-C4 75°; C4-C5-N6-C7 180°; C5-N6-C7-C8 90°; N6-C7-C8-O9 -128°; C7-C8-Si10-C11 -103° | 13.2 |
| 5 | C1-O2-C3-C4 152°; C4-C5-N6-C7 80°; C5-N6-C7-C8 80°; N6-C7-C8-O9 6°; C7-C8-Si10-C11 -109° | 16.3 |

C=CS(=O)(=O)CC[C@H]1CO1

| conformer | shape | ΔE (kJ/mol) |
| --- | --- | --- |
| 1 | C1-C2-S3-O4 -132°; C2-S3-C6-C7 -71°; S3-C6-C7-C8 178°; C6-C7-C8-C9 -141° | 0.0 |
| 2 | C1-C2-S3-O4 -2°; C2-S3-C6-C7 179°; S3-C6-C7-C8 -179°; C6-C7-C8-C9 -139° | 1.0 |
| 3 | C1-C2-S3-O4 -133°; C2-S3-C6-C7 177°; S3-C6-C7-C8 -82°; C6-C7-C8-C9 -139° | 1.7 |
| 4 | C1-C2-S3-O4 0°; C2-S3-C6-C7 -71°; S3-C6-C7-C8 -81°; C6-C7-C8-C9 -141° | 2.6 |
| 5 | C1-C2-S3-O4 1°; C2-S3-C6-C7 66°; S3-C6-C7-C8 175°; C6-C7-C8-C9 91° | 4.5 |

N#CC/C=C/C=C\C=C/C1CCC1

| conformer | shape | ΔE (kJ/mol) |
| --- | --- | --- |
| 1 | C2-C3-C4-C5 0°; C4-C5-C6-C7 -180°; C6-C7-C8-C9 -180°; C8-C9-C10-C11 -131° | 0.0 |
| 2 | C2-C3-C4-C5 -123°; C4-C5-C6-C7 179°; C6-C7-C8-C9 -178°; C8-C9-C10-C11 -129° | 3.7 |
| 3 | C2-C3-C4-C5 -123°; C4-C5-C6-C7 -179°; C6-C7-C8-C9 179°; C8-C9-C10-C11 -126° | 3.7 |
| 4 | C2-C3-C4-C5 123°; C4-C5-C6-C7 180°; C6-C7-C8-C9 -179°; C8-C9-C10-C11 -179° | 11.2 |

N#CC/C=C/C=C\C=C\C1CCC1

| conformer | shape | ΔE (kJ/mol) |
| --- | --- | --- |
| 1 | C2-C3-C4-C5 1°; C4-C5-C6-C7 -179°; C6-C7-C8-C9 179°; C8-C9-C10-C11 -129° | 0.0 |
| 2 | C2-C3-C4-C5 -123°; C4-C5-C6-C7 -180°; C6-C7-C8-C9 179°; C8-C9-C10-C11 -129° | 4.2 |
| 3 | C2-C3-C4-C5 -125°; C4-C5-C6-C7 177°; C6-C7-C8-C9 -179°; C8-C9-C10-C11 128° | 4.2 |
| 4 | C2-C3-C4-C5 -122°; C4-C5-C6-C7 174°; C6-C7-C8-C9 -43°; C8-C9-C10-C11 -129° | 16.7 |

C[C@H]1COc2[nH]c([C@H](O)c3ccccc3)cc21

| conformer | shape | ΔE (kJ/mol) |
| --- | --- | --- |
| 1 | N6-C7-C8-O9 67°; C7-C8-O9-H26 47°; C7-C8-C10-C11 127° | 0.0 |
| 2 | N6-C7-C8-O9 75°; C7-C8-O9-H26 43°; C7-C8-C10-C11 120° | 0.3 |
| 3 | N6-C7-C8-O9 -44°; C7-C8-O9-H26 177°; C7-C8-C10-C11 -108° | 3.0 |
| 4 | N6-C7-C8-O9 -43°; C7-C8-O9-H26 179°; C7-C8-C10-C11 -113° | 3.1 |
| 5 | N6-C7-C8-O9 -56°; C7-C8-O9-H26 -47°; C7-C8-C10-C11 113° | 4.7 |

CN(C)COCOCc1ccco1

| conformer | shape | ΔE (kJ/mol) |
| --- | --- | --- |
| 1 | C1-N2-C4-O5 62°; N2-C4-O5-C6 -179°; C4-O5-C6-O7 -70°; O5-C6-O7-C8 -64°; C6-O7-C8-C9 -66° | 0.0 |
| 2 | C1-N2-C4-O5 167°; N2-C4-O5-C6 -71°; C4-O5-C6-O7 -69°; O5-C6-O7-C8 -65°; C6-O7-C8-C9 -69° | 1.4 |
| 3 | C1-N2-C4-O5 -66°; N2-C4-O5-C6 176°; C4-O5-C6-O7 -70°; O5-C6-O7-C8 -66°; C6-O7-C8-C9 -74° | 3.4 |
| 4 | C1-N2-C4-O5 -70°; N2-C4-O5-C6 -71°; C4-O5-C6-O7 -69°; O5-C6-O7-C8 -67°; C6-O7-C8-C9 -178° | 4.2 |
| 5 | C1-N2-C4-O5 66°; N2-C4-O5-C6 -172°; C4-O5-C6-O7 68°; O5-C6-O7-C8 66°; C6-O7-C8-C9 -170° | 5.3 |